Geometry, computed (isolated molecules, Å, at the energy minimum):

31
C12H17NO
C 0.730 -0.926 0.024
H 0.162 3.040 0.103
H -3.115 -1.701 1.398
H 2.305 -2.363 -0.072
C -2.238 -1.052 1.407
H -0.012 -1.698 0.123
H -2.269 -0.349 -2.009
C 1.346 1.404 -0.102
H -1.422 -1.677 -1.228
C -2.268 -1.002 -1.136
H -1.357 -1.681 1.488
H -3.627 1.252 1.074
C 0.325 0.424 0.022
H -4.404 -0.070 0.187
C 2.688 0.986 -0.219
H 5.149 0.111 -0.367
H -3.655 1.278 -0.683
C -1.090 0.837 0.162
C 3.052 -0.343 -0.212
C 2.046 -1.313 -0.086
C 4.490 -0.754 -0.339
H 3.451 1.749 -0.316
O -1.371 2.027 0.284
H -2.289 -0.433 2.303
C -2.261 -0.168 0.152
H -3.180 -1.600 -1.165
N 1.088 2.739 -0.151
H 4.786 -1.385 0.499
C -3.566 0.628 0.185
H 4.644 -1.330 -1.252
H 1.862 3.370 -0.074

Structure: Cc1ccc(C(=O)C(C)(C)C)c(N)c1

29
C10H10N4O4S
C 1.766 -0.600 -1.245
N 0.569 1.362 3.142
C 1.154 -2.366 0.237
H -0.094 -0.659 3.212
O 2.652 -0.062 -3.097
H -3.205 -0.653 -2.299
H -2.493 0.886 -2.852
O -2.275 0.480 -0.829
O -0.306 2.469 1.452
C -1.029 -0.037 -0.917
C -0.159 1.286 2.083
H -0.667 -0.233 -1.921
H 0.331 -2.726 0.845
C -0.798 0.046 1.545
O -0.514 -1.025 2.425
H 2.099 -2.683 0.674
H -3.965 0.892 -1.856
C 1.759 -1.719 -2.118
H 1.721 -0.386 0.888
H 0.484 4.332 1.971
C -3.022 0.389 -2.037
N 2.298 -1.403 -3.256
C 1.122 -0.819 0.084
S 1.032 -3.136 -1.432
H -1.875 0.213 1.483
N 0.957 2.707 3.252
N 2.313 0.408 -1.844
C 0.421 3.296 2.245
C -0.276 -0.258 0.164

Structure: CO/C=C(\[C@@H](O)c1nnco1)[C@H]1CSc2nonc21

42
C20H18FNO2
H -2.592 2.807 1.091
H 0.225 -0.165 2.011
H -0.438 1.909 3.054
C -1.455 1.853 2.665
C -1.593 2.873 1.535
H 1.538 -1.327 0.772
F -3.544 -4.436 1.595
C -1.592 -4.269 0.300
C 3.983 1.186 -1.105
C -2.467 -3.732 1.223
C 2.409 2.479 -2.389
C 1.695 0.406 -1.295
C -1.754 0.468 2.192
C -0.263 -2.396 0.434
C -1.108 -1.782 1.376
C 3.021 0.253 -0.815
H -0.713 1.892 0.095
H 4.990 1.052 -0.734
H -1.385 -1.049 -1.306
H -1.766 -5.247 -0.127
C 0.087 1.687 -2.632
H -0.129 2.549 -3.248
C 1.395 1.530 -2.110
O -0.588 2.729 0.553
C 0.657 -0.528 -0.992
H 2.163 3.336 -3.002
H -1.473 3.877 1.937
O 1.823 -2.628 -0.749
H 3.283 -0.624 -0.242
C -0.596 -0.343 -1.526
H -2.914 -2.095 2.524
C 3.676 2.315 -1.894
C -0.817 -0.439 1.895
H -1.880 0.880 -2.761
C -2.237 -2.489 1.779
H 4.443 3.044 -2.111
N -0.504 -3.597 -0.082
C -0.884 0.763 -2.357
H 1.261 -3.389 -0.955
H -2.799 0.225 2.018
C 0.981 -1.707 -0.089
H -2.141 2.129 3.469

Structure: OCC/C=C/c1cc(F)cnc1[C@@H](O)c1cccc2ccccc12

23
C8H12O2S
H 0.363 -1.798 0.432
H 0.459 1.962 -2.280
H 1.973 0.070 -0.418
C -0.127 0.284 -0.226
O -0.610 -3.596 1.750
O -0.924 1.199 -0.174
H -3.498 -4.026 1.912
C 1.364 1.686 -1.736
H -2.147 -0.349 1.448
C 2.894 3.384 -0.726
S -1.626 -2.634 2.226
H -3.929 -2.313 1.662
H 0.946 3.034 -0.042
C 1.713 2.767 -0.759
C 1.130 0.341 -1.059
C -3.191 -3.087 1.460
C -1.418 -1.138 1.303
H 3.676 3.138 -1.434
C -0.349 -0.986 0.524
H -3.029 -3.209 0.392
H 2.171 1.582 -2.462
H 1.051 -0.462 -1.798
H 3.107 4.151 0.003

Structure: C=CCCC(=O)/C=C/[S@@](C)=O

23
C8H12O2S
H -1.079 0.199 -3.659
H -1.825 3.860 -1.895
C -1.187 3.006 -2.111
H 0.436 -1.078 -2.206
C 0.488 -0.851 1.998
H 2.618 -2.639 4.103
S -2.270 1.563 -2.095
C 0.510 -1.142 0.505
H 2.660 -0.838 3.694
H -0.763 3.098 -3.108
O -3.143 1.683 -3.286
C 2.193 -1.805 3.564
H 1.537 -1.251 0.143
C -0.159 -0.078 -0.327
H 0.995 0.093 2.198
H -0.424 2.891 -1.347
C 1.128 -1.956 2.779
H 0.684 -2.941 2.675
C -1.017 0.386 -2.592
H -0.549 -0.720 2.312
H 0.021 -2.096 0.284
C -0.200 -0.306 -1.790
O -0.656 0.921 0.160

Structure: C=CCCC(=O)/C=C\[S@@](C)=O